Vibrations (computed, isolated molecules, harmonic):

O=Cc1nccc(S)n1, C5H4N2OS

Vibrational wavenumbers, cm⁻¹: 83, 160, 168, 203, 303, 315, 423, 432, 470, 585, 693, 712, 779, 849, 900, 949, 1002, 1002, 1023, 1123, 1207, 1225, 1284, 1394, 1415, 1465, 1580, 1612, 1782, 2710, 2985, 3188, 3215
Zero-point energy: 222.7 kJ/mol
Entropy at 298.15 K (vibrations below 60 cm^-1 counted as 60): 371.1 J/(mol K)
Rotational constants (GHz): 2.409, 1.042, 0.727

C[C@@H]1N[C@H]1OC(F)(F)F, C4H6F3NO

Vibrational wavenumbers, cm⁻¹: 33, 87, 138, 195, 269, 298, 353, 443, 461, 506, 615, 644, 692, 802, 832, 886, 987, 993, 1066, 1098, 1124, 1159, 1202, 1218, 1238, 1262, 1298, 1312, 1373, 1420, 1481, 1500, 1512, 3047, 3124, 3132, 3167, 3182, 3526
Zero-point energy: 285.2 kJ/mol
Entropy at 298.15 K (vibrations below 60 cm^-1 counted as 60): 383.8 J/(mol K)
Rotational constants (GHz): 3.341, 1.008, 0.932

Cc1ccc(/C=C\COO)cc1, C10H12O2

Vibrational wavenumbers, cm⁻¹: 8, 46, 55, 97, 133, 158, 187, 211, 286, 308, 352, 417, 427, 447, 466, 561, 631, 654, 716, 752, 776, 832, 855, 866, 888, 972, 993, 1000, 1004, 1010, 1041, 1053, 1064, 1094, 1137, 1207, 1215, 1242, 1247, 1269, 1327, 1350, 1354, 1385, 1417, 1436, 1453, 1495, 1501, 1530, 1554, 1613, 1663, 1691, 3038, 3042, 3094, 3104, 3128, 3147, 3168, 3174, 3182, 3185, 3201, 3788
Zero-point energy: 518.6 kJ/mol
Entropy at 298.15 K (vibrations below 60 cm^-1 counted as 60): 461.6 J/(mol K)
Rotational constants (GHz): 1.773, 0.495, 0.399